Calculated isomers (gas phase, 298.15 K):

C7H11NO6 (±3 kJ/mol):

isomer	relative enthalpy (kJ/mol)
CC(=O)NCOC(=O)[C@@H](O)OC(C)=O	0.0
CC(=O)NCOC(=O)OCOC(C)=O	0.6
COC(=O)COC(=O)NCOC(C)=O	5.8
CC(=O)N[C@@H](O)C(=O)OCOC(C)=O	17.6
COC(=O)COC(=O)[C@@H](N)C(=O)OC	80.1
COC(=O)C[C@@H](C)OC(=O)C[N+](=O)[O-]	321.6

C9H11NO4S (±3 kJ/mol):

isomer	relative enthalpy (kJ/mol)
CS(=O)(=O)c1cccc(NC(=O)CO)c1	0.0
CSC(O)(O)Cc1ccc([N+](=O)[O-])cc1	237.5

C5H13NSi (±1.4 kJ/mol):

isomer	relative enthalpy (kJ/mol)
C/N=C/[Si](C)(C)C	0.0
C=CC[SiH2]N(C)C	64.9
C=C(C)[SiH2]CCN	87.5
CC(C)/C=N/C[SiH3]	100.8
CC(C)C/N=C/[SiH3]	116.0
NC[SiH2]C1CCC1	132.0

C5H6F3NO2 (±0.9 kJ/mol):

isomer	relative enthalpy (kJ/mol)
O=C(O)C[C@@H]1C[N@@]1C(F)(F)F	0.0
O=C(O)C[C@@H]1C[N@]1C(F)(F)F	8.6

C15H21N3O3S (±1.3 kJ/mol):

isomer	relative enthalpy (kJ/mol)
C#C/C(=N/O)c1[nH]c(S(=O)(=O)NCCC2CCCC2)cc1C	0.0
C#C/C(=N\O)c1[nH]c(S(=O)(=O)NCCC2CCCC2)cc1C	3.2

C4H5NO (±0.7 kJ/mol):

isomer	relative enthalpy (kJ/mol)
C#C/C=N\CO	0.0
C#C/C=N/CO	1.0

C15H17N3O3S (±4 kJ/mol):

isomer	relative enthalpy (kJ/mol)
CSc1cc(NC(=O)OC(=O)c2c[nH]cc2C(C)C)ccn1	0.0
CCOc1c(C)cc(/C=N/c2cnccn2)cc1S(C)(=O)=O	205.8
C#C[C@@H]1CC[C@@](C#C)(CO)[C@H](S(=O)(=O)Nc2cnccn2)C1	461.3
Cc1c(C#COc2ccn[nH]2)ccc(S(C)(=O)=O)c1N(C)C	485.1

C17H30N4O2S (±1.4 kJ/mol):

isomer	relative enthalpy (kJ/mol)
CC(C)(C)[C@@H]1C[C@@H]2NCC[C@@H](S(=O)(=O)c3cc[nH]n3)CC[C@H]2CN1	0.0
CC(C)(C)[C@@H]1C[C@@H]2NCC[C@@H](S(=O)(=O)c3cc[nH]n3)CC[C@@H]2CN1	16.3
CC(C)(C)[C@@H]1C[C@@H]2NCC[C@H](S(=O)(=O)c3cc[nH]n3)CC[C@@H]2CN1	16.9
CC(C)(C)[C@@H]1C[C@H]2NCC[C@@H](S(=O)(=O)c3cc[nH]n3)CC[C@@H]2CN1	25.1